Calculated conformers (gas phase, atoms numbered as in the SMILES, hydrogens last, ±0.1 kcal/mol)

**CP(C)[C@@H]1CC[C@@H]2CCO[C@@]3(P(C)C)[C@H](Cl)C[C@]23S1**

{"conformer": "1", "shape": "C1-P2-C4-C5 71°; O10-C11-P12-C13 61°", "relative_energy_kcal_per_mol": 0.00}
{"conformer": "2", "shape": "C1-P2-C4-C5 -175°; O10-C11-P12-C13 61°", "relative_energy_kcal_per_mol": 0.22}
{"conformer": "3", "shape": "C1-P2-C4-C5 -76°; O10-C11-P12-C13 19°", "relative_energy_kcal_per_mol": 0.85}
{"conformer": "4", "shape": "C1-P2-C4-C5 -60°; O10-C11-P12-C13 61°", "relative_energy_kcal_per_mol": 1.31}

**Cc1cc2c(S(=O)(=O)NC3CCCC3)cccc2cc1O**

{"conformer": "1", "shape": "C4-C5-S6-O7 178°; C5-S6-N9-C10 88°; S6-N9-C10-C11 -73°; C19-C20-O21-H40 0°", "relative_energy_kcal_per_mol": 0.00}
{"conformer": "2", "shape": "C4-C5-S6-O7 179°; C5-S6-N9-C10 -81°; S6-N9-C10-C11 -84°; C19-C20-O21-H40 1°", "relative_energy_kcal_per_mol": 0.01}
{"conformer": "3", "shape": "C4-C5-S6-O7 -47°; C5-S6-N9-C10 80°; S6-N9-C10-C11 -157°; C19-C20-O21-H40 -179°", "relative_energy_kcal_per_mol": 0.52}
{"conformer": "4", "shape": "C4-C5-S6-O7 -179°; C5-S6-N9-C10 -85°; S6-N9-C10-C11 -166°; C19-C20-O21-H40 180°", "relative_energy_kcal_per_mol": 0.89}

**N#CCC[C@@](O)(C#N)CO**

{"conformer": "1", "shape": "C2-C3-C4-C5 -72°; C3-C4-C5-O6 -169°; C4-C5-O6-H15 -162°; C4-C5-C9-O10 168°; C5-C9-O10-H18 84°; hydrogen bond O6-H···O10 2.14 Å", "relative_energy_kcal_per_mol": 0.00}
{"conformer": "2", "shape": "C2-C3-C4-C5 81°; C3-C4-C5-O6 59°; C4-C5-O6-H15 -165°; C4-C5-C9-O10 175°; C5-C9-O10-H18 78°; hydrogen bond O6-H···O10 2.21 Å", "relative_energy_kcal_per_mol": 0.10}
{"conformer": "3", "shape": "C2-C3-C4-C5 -177°; C3-C4-C5-O6 56°; C4-C5-O6-H15 -167°; C4-C5-C9-O10 175°; C5-C9-O10-H18 77°; hydrogen bond O6-H···O10 2.25 Å", "relative_energy_kcal_per_mol": 0.76}
{"conformer": "4", "shape": "C2-C3-C4-C5 -75°; C3-C4-C5-O6 -174°; C4-C5-O6-H15 -166°; C4-C5-C9-O10 169°; C5-C9-O10-H18 175°; hydrogen bond O6-H···O10 2.11 Å", "relative_energy_kcal_per_mol": 0.98}
{"conformer": "5", "shape": "C2-C3-C4-C5 177°; C3-C4-C5-O6 -56°; C4-C5-O6-H15 -82°; C4-C5-C9-O10 67°; C5-C9-O10-H18 165°; hydrogen bond O6-H···O10 2.15 Å", "relative_energy_kcal_per_mol": 1.33}

18
N#CCC[C@@](O)(C#N)CO conformer 1, 0.00 kcal/mol
N 3.144 0.492 0.174
C 2.368 -0.198 -0.335
C 1.358 -1.038 -0.980
C 0.052 -0.297 -1.271
C -0.816 0.039 -0.060
O -2.053 0.466 -0.578
C -1.009 -1.176 0.776
N -1.119 -2.101 1.463
C -0.246 1.142 0.840
O -1.241 1.551 1.762
H 1.779 -1.400 -1.917
H 1.179 -1.911 -0.350
H 0.248 0.634 -1.801
H -0.558 -0.921 -1.923
H -2.493 0.946 0.135
H -0.024 2.003 0.213
H 0.665 0.822 1.342
H -1.234 0.949 2.510

18
N#CCC[C@@](O)(C#N)CO conformer 2, 0.10 kcal/mol
N -2.845 -0.068 -1.699
C -1.699 -0.147 -1.830
C -0.245 -0.212 -1.966
C 0.490 0.676 -0.958
C 0.626 0.051 0.429
O 1.332 -1.159 0.282
C 1.402 0.987 1.286
N 1.954 1.712 1.999
C -0.699 -0.218 1.152
O -0.438 -0.891 2.369
H 0.080 -1.246 -1.858
H 0.006 0.107 -2.977
H 1.500 0.846 -1.326
H 0.003 1.647 -0.873
H 1.208 -1.651 1.104
H -1.252 0.711 1.302
H -1.301 -0.894 0.552
H -0.121 -0.252 3.013

18
N#CCC[C@@](O)(C#N)CO conformer 3, 0.76 kcal/mol
N -2.719 -0.729 -3.189
C -1.915 -0.274 -2.496
C -0.899 0.272 -1.597
C -0.920 -0.462 -0.255
C 0.081 0.118 0.739
O -0.186 1.492 0.879
C -0.089 -0.570 2.046
N -0.139 -1.114 3.066
C 1.543 -0.084 0.327
O 2.396 0.571 1.243
H 0.067 0.179 -2.091
H -1.093 1.332 -1.444
H -1.915 -0.379 0.182
H -0.713 -1.523 -0.395
H 0.572 1.879 1.334
H 1.769 -1.148 0.242
H 1.706 0.398 -0.634
H 2.453 0.041 2.043

18
N#CCC[C@@](O)(C#N)CO conformer 4, 0.98 kcal/mol
N 1.861 -2.157 -1.411
C 0.863 -1.593 -1.560
C -0.381 -0.840 -1.726
C -0.309 0.569 -1.133
C -0.373 0.652 0.392
O -0.435 2.025 0.694
C -1.608 -0.031 0.861
N -2.569 -0.595 1.170
C 0.832 0.028 1.090
O 0.723 0.422 2.446
H -0.584 -0.769 -2.793
H -1.198 -1.408 -1.280
H 0.603 1.073 -1.449
H -1.152 1.146 -1.508
H -0.245 2.112 1.636
H 1.738 0.428 0.629
H 0.822 -1.057 0.986
H 1.412 -0.005 2.956

**CS[C@@]1(N(C)C)C[C@@H]2[C@@H](F)CC[C@H]3C[C@@H](F)CCCC[C@@]32S1**

{"conformer": "1", "shape": "C1-S2-C3-N4 -51°; S2-C3-N4-C5 177°", "relative_energy_kcal_per_mol": 0.00}
{"conformer": "2", "shape": "C1-S2-C3-N4 -175°; S2-C3-N4-C5 -62°", "relative_energy_kcal_per_mol": 0.90}
{"conformer": "3", "shape": "C1-S2-C3-N4 -52°; S2-C3-N4-C5 -59°", "relative_energy_kcal_per_mol": 1.32}
{"conformer": "4", "shape": "C1-S2-C3-N4 -51°; S2-C3-N4-C5 177°", "relative_energy_kcal_per_mol": 1.46}
{"conformer": "5", "shape": "C1-S2-C3-N4 -175°; S2-C3-N4-C5 64°", "relative_energy_kcal_per_mol": 2.27}

**NC(=O)C/C=C\C(=O)CF**

{"conformer": "1", "shape": "H11-N1-C2-O3 -5°; N1-C2-C4-C5 -88°; C2-C4-C5-C6 99°; C5-C6-C7-O8 -23°; C6-C7-C9-F10 -2°; hydrogen bond N1-H···O8 2.05 Å", "relative_energy_kcal_per_mol": 0.00}
{"conformer": "2", "shape": "H11-N1-C2-O3 5°; N1-C2-C4-C5 90°; C2-C4-C5-C6 -97°; C5-C6-C7-O8 19°; C6-C7-C9-F10 -179°; hydrogen bond N1-H···O8 2.05 Å", "relative_energy_kcal_per_mol": 1.25}
{"conformer": "3", "shape": "H11-N1-C2-O3 3°; N1-C2-C4-C5 -173°; C2-C4-C5-C6 176°; C5-C6-C7-O8 3°; C6-C7-C9-F10 2°", "relative_energy_kcal_per_mol": 1.99}

18
NC(=O)C/C=C\C(=O)CF conformer 1, 0.00 kcal/mol
N 0.981 -1.321 -1.895
C 1.962 -0.568 -1.347
O 2.942 -0.182 -1.952
C 1.728 -0.220 0.123
C 0.920 1.036 0.219
C -0.401 1.141 0.438
C -1.307 -0.001 0.620
O -1.091 -1.135 0.223
C -2.620 0.229 1.344
F -2.767 1.530 1.777
H 1.029 -1.518 -2.878
H 0.148 -1.523 -1.367
H 2.710 -0.053 0.558
H 1.229 -1.045 0.625
H 1.476 1.958 0.099
H -0.843 2.121 0.538
H -3.440 -0.011 0.669
H -2.657 -0.436 2.205

18
NC(=O)C/C=C\C(=O)CF conformer 2, 1.25 kcal/mol
N 1.104 1.679 -1.483
C 0.389 2.336 -0.542
O 0.675 3.437 -0.115
C -0.828 1.563 -0.034
C -0.430 0.726 1.141
C -0.101 -0.575 1.133
C -0.077 -1.443 -0.059
O -0.019 -1.049 -1.207
C -0.120 -2.925 0.254
F -0.071 -3.675 -0.883
H 1.963 2.092 -1.798
H 0.876 0.726 -1.715
H -1.556 2.306 0.279
H -1.238 0.946 -0.829
H -0.397 1.241 2.094
H 0.138 -1.053 2.075
H 0.731 -3.180 0.890
H -1.039 -3.153 0.798

18
NC(=O)C/C=C\C(=O)CF conformer 3, 1.99 kcal/mol
N -0.378 2.087 -2.878
C 0.024 2.094 -1.582
O 0.366 3.111 -1.012
C 0.015 0.726 -0.922
C 0.306 0.810 0.539
C 0.293 -0.212 1.410
C -0.011 -1.596 1.024
O -0.220 -1.960 -0.121
C -0.068 -2.659 2.105
F 0.143 -2.148 3.370
H -0.354 2.948 -3.392
H -0.631 1.240 -3.346
H 0.753 0.092 -1.420
H -0.939 0.230 -1.101
H 0.545 1.802 0.900
H 0.510 -0.028 2.451
H -1.050 -3.130 2.077
H 0.695 -3.407 1.899

**C=C(/C=C/CN)c1ccccc1**

{"conformer": "1", "shape": "C1-C2-C3-C4 170°; C3-C4-C5-N6 -124°; C4-C5-N6-H19 67°; C1-C2-C7-C8 -52°", "relative_energy_kcal_per_mol": 0.00}
{"conformer": "2", "shape": "C1-C2-C3-C4 -180°; C3-C4-C5-N6 -117°; C4-C5-N6-H19 52°; C1-C2-C7-C8 90°", "relative_energy_kcal_per_mol": 0.52}
{"conformer": "3", "shape": "C1-C2-C3-C4 -180°; C3-C4-C5-N6 0°; C4-C5-N6-H19 -59°; C1-C2-C7-C8 90°", "relative_energy_kcal_per_mol": 0.57}
{"conformer": "4", "shape": "C1-C2-C3-C4 180°; C3-C4-C5-N6 6°; C4-C5-N6-H19 -175°; C1-C2-C7-C8 92°", "relative_energy_kcal_per_mol": 0.78}
{"conformer": "5", "shape": "C1-C2-C3-C4 -170°; C3-C4-C5-N6 122°; C4-C5-N6-H19 176°; C1-C2-C7-C8 53°", "relative_energy_kcal_per_mol": 1.28}